# Tautomeric equilibria (calculated, isolated molecules, 298.15 K, from a machine-learned potential, ±2 kJ/mol)

tautomer A: tautomer B, ΔH (A to B) (kJ/mol), ΔG (A to B) (kJ/mol)
CC=C(O)C=CCF: CCC(=O)C=CCF, -37.2, -36.5
C=CC1CC(=C(O)O)CO1: C=CC1CC(C(=O)O)CO1, -104.1, -99.8
CSCC=Cc1cccc(C(=N)O)c1: CSCC=Cc1cccc(C(N)=O)c1, -47.8, -48.8
O=CC(O)C(O)OCCl: O=C(OCCl)C(O)CO, -56.5, -57.0
OCC(O)=C(O)OCCl: O=C(OCCl)C(O)CO, -99.1, -97.8
O=C(CO)C(O)OCCl: O=C(OCCl)C(O)CO, -49.7, -48.2
OC=C(O)C(O)OCCl: O=C(OCCl)C(O)CO, -87.7, -88.7
CCCNC(O)=CO[N+](=O)[O-]: CCCNC(=O)CO[N+](=O)[O-], -93.7, -89.8
CCCN=C(O)CO[N+](=O)[O-]: CCCNC(=O)CO[N+](=O)[O-], -65.8, -65.8
N=c1ccc2ccc(C=O)[nH]c-2c1: Nc1ccc2ccc(C=O)nc2c1, -94.1, -94.6
C=C(O)OCC(=O)CC=CC(C)(C)C: CC(=O)OCC(=O)C=CCC(C)(C)C, -117.6, -120.1
C=C(O)OC=C(O)CC=CC(C)(C)C: CC(=O)OCC(=O)C=CCC(C)(C)C, -161.6, -164.0
C=C(O)OC=C(O)C=CCC(C)(C)C: CC(=O)OCC(=O)C=CCC(C)(C)C, -137.8, -140.1
CC(=O)OCC(=O)CC=CC(C)(C)C: CC(=O)OCC(=O)C=CCC(C)(C)C, -6.6, -7.9
C#Cc1ccc2ccc(=O)cc-2[nH]1: C#Cc1ccc2ccc(O)cc2n1, -57.1, -56.1
C#Cc1ccc2c(n1)CC(=O)C=C2: C#Cc1ccc2ccc(O)cc2n1, -39.8, -36.8
C#CC(=N)C(O)OCOC(C)=O: C#CC(N)C(=O)OCOC(C)=O, -63.7, -63.9
C#CC(N)C(=O)OCOC(=C)O: C#CC(N)C(=O)OCOC(C)=O, -114.4, -116.3
C#CC(N)=C(O)OCOC(C)=O: C#CC(N)C(=O)OCOC(C)=O, -65.0, -66.8
C#CC(N)=C(O)OCOC(=C)O: C#CC(N)C(=O)OCOC(C)=O, -180.0, -182.9
COC(Cl)CN=C(C)O: COC(Cl)CNC(C)=O, -54.5, -59.5
C=C(O)NCC(Cl)OC: COC(Cl)CNC(C)=O, -103.6, -107.2
N=C(CN)C(O)NCBr: NCC(N)C(=O)NCBr, -83.1, -83.5
NCC(N)=C(O)NCBr: NCC(N)C(=O)NCBr, -82.6, -83.6
NCC(N)C(O)=NCBr: NCC(N)C(=O)NCBr, -60.8, -60.9
NC=C(N)C(O)NCBr: NCC(N)C(=O)NCBr, -83.9, -82.9
C=C(O)Oc1cnccc1CN: CC(=O)Oc1cnccc1CN, -105.1, -106.0